Computed isomers (isolated molecules, 298.15 K):

C10H13BrO2 (±0.2 kcal/mol):

isomer: relative enthalpy (kcal/mol)
- Cc1ccc([C@@H](O)[C@H](O)CBr)cc1: 0.2
- Cc1ccc([C@@H](O)[C@@H](O)CBr)cc1: 0.0

C8H8ClNS (±0.5 kcal/mol):

- ClC/N=C/C=C/c1cccs1: 30.7
- NC(=S)Cc1ccc(Cl)cc1: 0.0
- SC/N=C/c1ccc(Cl)cc1: 16.7
- NCC(=S)c1ccc(Cl)cc1: 15.7
- S=C(CCCl)c1ccncc1: 19.7

C12H16FN5O3S (±0.3 kcal/mol):

- O=S(=O)(Nc1nc2ccncc2[nH]1)[C@@H]1C[C@@H](CO)C[C@@H](F)N1: 2.6
- O=S(=O)(Nc1nc2ccncc2[nH]1)[C@@H]1C[C@H](CO)C[C@@H](F)N1: 0.0
- O=S(=O)(Nc1nc2ccncc2[nH]1)[C@@H]1C[C@@H](CO)C[C@H](F)N1: 0.5
- O=S(=O)(Nc1nc2ccncc2[nH]1)[C@@H]1C[C@H](CO)C[C@H](F)N1: 2.8

C13H14O3S (±0.3 kcal/mol):

- O[C@@H](Cc1cccs1)[C@@H](O)Oc1ccccc1: 0.0
- O[C@H](Cc1cccs1)[C@@H](O)Oc1ccccc1: 0.0

C12H10O2 (±0.2 kcal/mol):

- C#C/C=C\c1cccc(C(=O)OC)c1: 0.6
- C#C/C=C/c1cccc(C(=O)OC)c1: 0.0

C9H11N3O (±0.6 kcal/mol):

- NC(=O)c1cc(N)nc(C2CC2)c1: 0.0
- CC(=O)NCC(=N)c1ccncc1: 3.5
- Nc1cnc2c(c1)CN[C@@H](C=O)C2: 12.4
- c1nnc2c(n1)C[C@@H]1OCC[C@@H]1C2: 32.8